Calculated vibrations (gas phase, harmonic)

CC(C)(C)/C=C(\O)Cc1ccc(C#N)cc1, C14H17NO

Frequencies (harmonic, cm-1): 10, 28, 36, 77, 113, 128, 157, 171, 229, 244, 262, 272, 293, 300, 311, 338, 366, 395, 408, 408, 438, 442, 498, 548, 556, 591, 652, 666, 710, 759, 786, 805, 834, 859, 864, 898, 939, 949, 953, 965, 978, 995, 998, 1041, 1058, 1060, 1126, 1174, 1192, 1199, 1217, 1227, 1248, 1252, 1296, 1299, 1320, 1332, 1360, 1386, 1396, 1401, 1430, 1443, 1476, 1484, 1494, 1496, 1508, 1512, 1528, 1545, 1612, 1660, 1749, 2281, 3023, 3027, 3031, 3036, 3096, 3099, 3100, 3100, 3108, 3129, 3132, 3166, 3181, 3184, 3209, 3210, 3812
Zero-point energy: 728 kJ/mol
Entropy at 298.15 K (vibrations below 60 cm^-1 counted as 60): 534.1 J/(mol K)
Rotational constants (GHz): 1.388, 0.210, 0.200

CC(C)(C)/C=C(/O)Cc1ccc(C(F)(F)F)cc1, C14H17F3O

Frequencies (harmonic, cm-1): 5, 16, 27, 49, 79, 107, 148, 174, 182, 218, 231, 263, 276, 297, 312, 322, 346, 364, 373, 390, 406, 414, 422, 472, 482, 501, 549, 563, 584, 601, 644, 675, 735, 772, 790, 820, 828, 848, 858, 885, 945, 947, 950, 960, 980, 994, 1009, 1039, 1054, 1057, 1092, 1130, 1164, 1174, 1203, 1210, 1219, 1220, 1236, 1247, 1294, 1299, 1315, 1342, 1359, 1360, 1400, 1402, 1422, 1441, 1458, 1477, 1487, 1488, 1491, 1510, 1513, 1523, 1560, 1629, 1668, 1724, 3025, 3028, 3034, 3046, 3101, 3103, 3104, 3106, 3111, 3113, 3124, 3133, 3174, 3201, 3208, 3215, 3818
Zero-point energy: 746 kJ/mol
Entropy at 298.15 K (vibrations below 60 cm^-1 counted as 60): 565.7 J/(mol K)
Rotational constants (GHz): 0.843, 0.177, 0.168

CC(C)(C)/C=C(\O)Cc1ccco1, C11H16O2

Frequencies (harmonic, cm-1): 35, 44, 64, 105, 140, 176, 229, 248, 272, 292, 309, 318, 332, 359, 397, 422, 440, 457, 581, 608, 629, 659, 740, 766, 788, 806, 828, 880, 895, 900, 914, 948, 953, 955, 964, 987, 1031, 1058, 1060, 1097, 1166, 1175, 1185, 1238, 1248, 1260, 1283, 1296, 1332, 1364, 1388, 1396, 1401, 1419, 1429, 1463, 1484, 1494, 1496, 1508, 1511, 1528, 1554, 1650, 1750, 3022, 3026, 3029, 3030, 3095, 3098, 3100, 3105, 3128, 3130, 3133, 3167, 3260, 3271, 3296, 3789
Zero-point energy: 654 kJ/mol
Entropy at 298.15 K (vibrations below 60 cm^-1 counted as 60): 479.9 J/(mol K)
Rotational constants (GHz): 1.944, 0.366, 0.356

CC(C)(C)/C=C(/O)Cc1cccs1, C11H16OS

Frequencies (harmonic, cm-1): 28, 32, 66, 101, 149, 153, 216, 240, 269, 276, 300, 320, 341, 363, 374, 380, 467, 472, 488, 517, 555, 580, 653, 714, 723, 768, 781, 839, 850, 867, 871, 916, 944, 945, 951, 962, 1000, 1054, 1056, 1058, 1098, 1145, 1187, 1217, 1247, 1265, 1268, 1297, 1302, 1315, 1394, 1399, 1401, 1409, 1433, 1471, 1483, 1488, 1491, 1492, 1510, 1512, 1523, 1577, 1741, 3026, 3028, 3032, 3042, 3100, 3102, 3107, 3109, 3114, 3118, 3147, 3151, 3203, 3225, 3255, 3778
Zero-point energy: 645 kJ/mol
Entropy at 298.15 K (vibrations below 60 cm^-1 counted as 60): 489.1 J/(mol K)
Rotational constants (GHz): 1.485, 0.377, 0.346